# Conformers of COc1coc(CN[C@@H]2CC[C@H](S(N)(=O)=O)C[C@@H]2S(C)(=O)=O)c1 (calculated, gas phase, atoms numbered as in the SMILES, hydrogens last, machine-learned potential, ±0.4 kJ/mol)

conformer	shape	energy above the lowest (kJ/mol)
1	C1-O2-C3-C4 -1°; O5-C6-C7-N8 85°; C6-C7-N8-C9 -58°; C7-N8-C9-C10 -53°; C11-C12-S13-N14 174°; N8 on C9 axial; S13 on C12 equatorial; S19 on C18 equatorial	0.0
2	C1-O2-C3-C4 -178°; O5-C6-C7-N8 -57°; C6-C7-N8-C9 -53°; C7-N8-C9-C10 -52°; C11-C12-S13-N14 174°; N8 on C9 axial; S13 on C12 equatorial; S19 on C18 equatorial	5.9
3	C1-O2-C3-C4 -178°; O5-C6-C7-N8 -165°; C6-C7-N8-C9 -158°; C7-N8-C9-C10 -71°; C11-C12-S13-N14 -64°; N8 on C9 axial; S13 on C12 equatorial; S19 on C18 equatorial; hydrogen bond N8-H···O22 2.05 Å	7.1
4	C1-O2-C3-C4 -175°; O5-C6-C7-N8 67°; C6-C7-N8-C9 -161°; C7-N8-C9-C10 -73°; C11-C12-S13-N14 176°; N8 on C9 axial; S13 on C12 equatorial; S19 on C18 equatorial; hydrogen bond N8-H···O22 2.13 Å	7.5
5	C1-O2-C3-C4 0°; O5-C6-C7-N8 -66°; C6-C7-N8-C9 -178°; C7-N8-C9-C10 -125°; C11-C12-S13-N14 65°	16.4